Calculated conformers (isolated molecules, atoms numbered as in the SMILES, hydrogens last, ±0.1 kcal/mol)

O=[N+]([O-])c1ccc(C(O)(O)CS)cc1:

conformer,shape,ΔE (kcal/mol)
1,O1-N2-C4-C5 -179°; C6-C7-C8-O9 157°; C7-C8-O9-H17 165°; C7-C8-O10-H18 69°; C7-C8-C11-S12 -172°,0.00
2,O1-N2-C4-C5 0°; C6-C7-C8-O9 151°; C7-C8-O9-H17 180°; C7-C8-O10-H18 57°; C7-C8-C11-S12 63°,3.35
3,O1-N2-C4-C5 179°; C6-C7-C8-O9 144°; C7-C8-O9-H17 -61°; C7-C8-O10-H18 -175°; C7-C8-C11-S12 62°,3.70

CCc1cccc(NCS(C)(=O)=O)c1:

conformer,shape,ΔE (kcal/mol)
1,C1-C2-C3-C4 -92°; C6-C7-N8-C9 44°; C7-N8-C9-S10 79°; N8-C9-S10-C11 -71°,0.00
2,C1-C2-C3-C4 93°; C6-C7-N8-C9 -137°; C7-N8-C9-S10 80°; N8-C9-S10-C11 -71°,0.01
3,C1-C2-C3-C4 93°; C6-C7-N8-C9 -140°; C7-N8-C9-S10 79°; N8-C9-S10-C11 -70°,0.03
4,C1-C2-C3-C4 89°; C6-C7-N8-C9 43°; C7-N8-C9-S10 80°; N8-C9-S10-C11 -70°,0.03
5,C1-C2-C3-C4 -86°; C6-C7-N8-C9 -134°; C7-N8-C9-S10 80°; N8-C9-S10-C11 -72°,0.10

C=C(NC(=O)c1ccns1)c1coc(N)c1OC:

conformer,shape,ΔE (kcal/mol)
1,C1-C2-N3-C4 4°; C2-N3-C4-O5 -6°; N3-C4-C6-C7 -3°; C1-C2-C11-C12 29°; O13-C14-N15-H25 164°,0.00
2,C1-C2-N3-C4 2°; C2-N3-C4-O5 4°; N3-C4-C6-C7 -2°; C1-C2-C11-C12 -23°; O13-C14-N15-H25 -64°,0.53
3,C1-C2-N3-C4 1°; C2-N3-C4-O5 3°; N3-C4-C6-C7 179°; C1-C2-C11-C12 -15°; O13-C14-N15-H25 -78°,1.03
4,C1-C2-N3-C4 9°; C2-N3-C4-O5 0°; N3-C4-C6-C7 -8°; C1-C2-C11-C12 -153°; O13-C14-N15-H25 167°,2.31

C=C(C)CC(=N)CCl:

conformer,shape,ΔE (kcal/mol)
1,C1-C2-C4-C5 114°; C2-C4-C5-N6 107°; C4-C5-C7-Cl8 177°,0.00
2,C1-C2-C4-C5 117°; C2-C4-C5-N6 114°; C4-C5-C7-Cl8 179°,0.00
3,C1-C2-C4-C5 -104°; C2-C4-C5-N6 25°; C4-C5-C7-Cl8 67°,0.29
4,C1-C2-C4-C5 102°; C2-C4-C5-N6 -22°; C4-C5-C7-Cl8 53°,0.53
5,C1-C2-C4-C5 112°; C2-C4-C5-N6 116°; C4-C5-C7-Cl8 -60°,0.71

CC(=O)N[C@@H]1C[C@@H](C(N)=O)CCC1=O:

conformer,shape,ΔE (kcal/mol)
1,C1-C2-N4-C5 -176°; C2-N4-C5-C6 -75°; C6-C7-C8-N9 -25°; C7-C8-N9-H23 178°; hydrogen bond N9-H···O3 2.28 Å,0.00
2,C1-C2-N4-C5 -174°; C2-N4-C5-C6 -75°; C6-C7-C8-N9 16°; C7-C8-N9-H23 178°; hydrogen bond N9-H···O3 2.04 Å,2.86
3,C1-C2-N4-C5 168°; C2-N4-C5-C6 73°; C6-C7-C8-N9 -165°; C7-C8-N9-H23 180°,6.40
4,C1-C2-N4-C5 -166°; C2-N4-C5-C6 -145°; C6-C7-C8-N9 -170°; C7-C8-N9-H23 14°,7.16

NCc1cc(-c2ccncc2)[nH]n1:

conformer,shape,ΔE (kcal/mol)
1,H14-N1-C2-C3 -67°; N1-C2-C3-C4 -37°; C4-C5-C6-C7 -19°,0.00
2,H14-N1-C2-C3 -67°; N1-C2-C3-C4 -36°; C4-C5-C6-C7 -9°,0.08
3,H14-N1-C2-C3 54°; N1-C2-C3-C4 156°; C4-C5-C6-C7 -16°,0.26